**Acidities (computed, gas phase, 298.15 K, from a machine-learned potential, ±2 kJ/mol)**

**C=CC(=C)C(C)=O**

{"ion_formed": "C=CC(=C)C([CH2-])=O", "atom": "C", "deprotonation_enthalpy_kj_per_mol": 1521}

**COCS(=O)(=O)NCC(C)=O**

{"ion_formed": "COCS(=O)(=O)[N-]CC(C)=O", "atom": "N", "deprotonation_enthalpy_kj_per_mol": 1417}
{"ion_formed": "COCS(=O)(=O)N[CH-]C(C)=O", "atom": "C", "deprotonation_enthalpy_kj_per_mol": 1449}
{"ion_formed": "[CH2-]C(=O)CNS(=O)(=O)COC", "atom": "C", "deprotonation_enthalpy_kj_per_mol": 1464}
{"ion_formed": "CO[CH-]S(=O)(=O)NCC(C)=O", "atom": "C", "deprotonation_enthalpy_kj_per_mol": 1524}

**NC(=O)c1cc(=O)cco1**

{"ion_formed": "[NH-]C(=O)c1cc(=O)cco1", "atom": "N", "deprotonation_enthalpy_kj_per_mol": 1445}

**CSc1cccnc1OC(C)=O**

{"ion_formed": "[CH2-]C(=O)Oc1ncccc1SC", "atom": "C", "deprotonation_enthalpy_kj_per_mol": 1514}

**CC(=O)Nc1ncccc1C=O**

{"ion_formed": "CC(=O)[N-]c1ncccc1C=O", "atom": "N", "deprotonation_enthalpy_kj_per_mol": 1437}
{"ion_formed": "[CH2-]C(=O)Nc1ncccc1C=O", "atom": "C", "deprotonation_enthalpy_kj_per_mol": 1500}